Calculated deprotonation enthalpies (isolated molecules, 298.15 K, ±0.5 kcal/mol)

CSCCCOC(C)=O:

ion formed: atom; deprotonation enthalpy (kcal/mol)
- [CH2-]C(=O)OCCCSC: C; 367.4

CSC1OC1CC(=O)O:

- CSC1OC1CC(=O)[O-]: O; 335.7

C#CCCC(C)C#N:

- [C-]#CCCC(C)C#N: C; 370.8
- C#CCC[C-](C)C#N: C; 372.4

C#CC(O)C(C)O:

- C#CC([O-])C(C)O: O; 356.1
- C#CC(O)C(C)[O-]: O; 356.8
- [C-]#CC(O)C(C)O: C; 364.8

CCC(=O)NC[N+](=O)[O-]:

- CCC(=O)[N-]C[N+](=O)[O-]: N; 344.4
- CCC(=O)N[CH-][N+](=O)[O-]: C; 345.1
- C[CH-]C(=O)NC[N+](=O)[O-]: C; 363.1

NC(=O)CC(=O)OCF:

- NC(=O)[CH-]C(=O)OCF: C; 336.7
- [NH-]C(=O)CC(=O)OCF: N; 351.5

COC1CCC(=O)CC1:

- COC1C[CH-]C(=O)CC1: C; 366.1

COC(=N)CC#N:

- COC(=N)[CH-]C#N: C; 349.8

NS(=O)(=O)CC1CC1:

- [NH-]S(=O)(=O)CC1CC1: N; 345.8
- NS(=O)(=O)[CH-]C1CC1: C; 367.9

C=C(C)C[N+](=O)[O-]:

- C=C(C)[CH-][N+](=O)[O-]: C; 345.8

C#Cc1nc(C=O)cs1:

- [C-]#Cc1nc(C=O)cs1: C; 355.7